Calculated positions (Å) and forces (eV/Å, ±0.009), a distorted molecule. Atoms in the order of the SMILES, hydrogens last

## COC[C@H](O)C(=O)Cc1ccccc1

Energy above the relaxed shape: 0.749 eV

| atom | x (Å) | y (Å) | z (Å) | Fx (eV/Å) | Fy (eV/Å) | Fz (eV/Å) |
| --- | --- | --- | --- | --- | --- | --- |
| C1 | 3.097 | -0.477 | -1.933 | 1.603 | -3.020 | 4.194 |
| O2 | 1.970 | -0.127 | -1.187 | -0.294 | 0.625 | -0.240 |
| C3 | 2.072 | 1.230 | -0.803 | -1.648 | -0.162 | 0.547 |
| C4 | 0.702 | 1.662 | -0.178 | 2.208 | 1.362 | 1.758 |
| O5 | 0.694 | 3.093 | -0.086 | 0.136 | -1.232 | -1.962 |
| C6 | 0.564 | 1.083 | 1.236 | -0.519 | 2.473 | 2.477 |
| O7 | 0.552 | 1.853 | 2.245 | 0.224 | -1.653 | -2.953 |
| C8 | 0.349 | -0.360 | 1.425 | -0.238 | -1.705 | -0.228 |
| C9 | -1.052 | -0.786 | 0.866 | 1.801 | 1.373 | 2.279 |
| C10 | -2.159 | -0.464 | 1.639 | -0.402 | 0.855 | 1.185 |
| C11 | -3.424 | -0.769 | 1.185 | -0.542 | -0.389 | -0.487 |
| C12 | -3.575 | -1.420 | -0.066 | -1.289 | 0.859 | 1.799 |
| C13 | -2.464 | -1.710 | -0.774 | 0.626 | -1.322 | -2.605 |
| C14 | -1.187 | -1.394 | -0.330 | 0.574 | -0.730 | -1.070 |
| H15 | 4.006 | -0.444 | -1.195 | -1.139 | 0.079 | -1.420 |
| H16 | 3.304 | 0.103 | -2.742 | 0.255 | 1.791 | -2.384 |
| H17 | 2.994 | -1.543 | -2.182 | -0.030 | 0.471 | -0.248 |
| H18 | 2.200 | 1.850 | -1.669 | 0.224 | 0.442 | -0.509 |
| H19 | 2.895 | 1.398 | -0.105 | 0.020 | -0.033 | 0.077 |
| H20 | -0.102 | 1.347 | -0.769 | -1.085 | -0.638 | -1.014 |
| H21 | 0.643 | 3.288 | 0.826 | -0.083 | 0.335 | 1.802 |
| H22 | 0.470 | -0.596 | 2.512 | -0.275 | 0.168 | -0.953 |
| H23 | 1.106 | -0.908 | 0.835 | -0.265 | 0.191 | 0.349 |
| H24 | -2.035 | 0.085 | 2.607 | -0.034 | -0.648 | -0.983 |
| H25 | -4.307 | -0.533 | 1.773 | 0.226 | 0.010 | -0.082 |
| H26 | -4.586 | -1.653 | -0.395 | 0.392 | -0.054 | -0.136 |
| H27 | -2.567 | -2.231 | -1.753 | 0.092 | 0.460 | 0.821 |
| H28 | -0.280 | -1.647 | -0.888 | -0.541 | 0.091 | -0.011 |